Electron affinities of radicals, calculated (isolated molecules, 298.15 K, machine-learned potential, ±2 kJ/mol)

{"radical": "CCC1(C)CC[N]1", "anion": "CCC1(C)CC[N-]1", "electron_affinity_kj_per_mol": 65.3}
{"radical": "CCN1CNCC([NH])C1", "anion": "CCN1CNCC([NH-])C1", "electron_affinity_kj_per_mol": 100.5}
{"radical": "CCN1C[N]CC(N)C1", "anion": "CCN1C[N-]CC(N)C1", "electron_affinity_kj_per_mol": 117.9}
{"radical": "O=C1CCC(S)C[C]1O", "anion": "O=C1CCC(S)C[C-]1O", "electron_affinity_kj_per_mol": 147.8}
{"radical": "O=C1[CH]CC(S)CC1O", "anion": "O=C1[CH-]CC(S)CC1O", "electron_affinity_kj_per_mol": 220.3}
{"radical": "[O]C1CC(S)CCC1=O", "anion": "O=C1CCC(S)CC1[O-]", "electron_affinity_kj_per_mol": 254.0}
{"radical": "O=C1CCC([S])CC1O", "anion": "O=C1CCC([S-])CC1O", "electron_affinity_kj_per_mol": 263.2}